Bonds broken and formed (calculated, gas phase, 298.15 K, bond dissociation enthalpies in kJ/mol, machine-learned potential, ±1.8 kJ/mol):

C=C(C)C=S + CCl (chloromethane) -> C=C(C)C(C)=S + Cl (hydrogen chloride): ΔH -42 kJ/mol
  broken: C-H in C=C(C)C=S 384, C-Cl in CCl (chloromethane) 350
  formed: C-C in C=C(C)C(C)=S 345, H-Cl in Cl (hydrogen chloride) 431